Geometry, calculated (gas phase, Å, at the energy minimum)

CS(=O)(=O)NC(=O)NBr, C2H5BrN2O3S

14
CS(=O)(=O)NC(=O)NBr
H 2.403 0.417 0.125
N -1.562 0.543 -0.875
H 1.881 1.379 1.539
C -0.934 -0.629 -1.233
H 1.015 1.548 -0.016
C 1.558 0.868 0.635
O -0.676 0.214 1.748
N -0.042 -1.109 -0.256
S 0.461 -0.409 1.146
O -1.049 -1.202 -2.283
H 0.464 -1.936 -0.535
H -1.737 0.675 0.114
Br -2.983 1.057 -1.930
O 1.201 -1.417 1.822

Rotational constants (GHz): 2.436, 0.454, 0.419

CS(=O)(=O)NC(=O)NC(=O)O, C3H6N2O5S

17
CS(=O)(=O)NC(=O)NC(=O)O
O -0.388 -2.606 -0.330
N -0.275 -1.209 1.492
H -0.934 -4.160 1.258
H 0.102 -0.864 -0.937
H -1.147 2.290 -1.501
H -0.392 -1.178 2.491
H -0.282 2.766 0.006
S 0.946 1.261 -1.282
C -0.197 2.574 -1.060
N 0.238 0.009 -0.434
H 0.229 3.431 -1.575
C 0.087 0.021 0.925
C -0.477 -2.404 0.857
O 2.173 1.618 -0.664
O -0.800 -3.345 1.755
O 0.214 0.992 1.629
O 0.903 0.803 -2.630

Rotational constants (GHz): 2.085, 0.565, 0.492